# Computed interaction energies of furan (c1ccoc1) and nitrogen (N#N), C···N (isolated molecules, molecules kept rigid in the shapes that they have in contact, zero with the same shapes far apart, ±0.4 kJ/mol)

distance (Å)  energy (kJ/mol)
2.90          -1.7
3.10          -5.5
3.30          -6.3
3.50          -5.9
3.70          -5.0
4.00          -3.7
4.30          -2.7
4.80          -1.6
5.30          -0.9
6.30          -0.4
7.30          -0.2
9.30          0.0